Proton affinities, calculated (isolated molecules, 298.15 K, ±2 kJ/mol)

**CCc1nc2ccc(C(C)(C)C)cc2[nH]1**

ion formed: atom; proton affinity (kJ/mol)
CCc1[nH]c2cc(C(C)(C)C)ccc2[nH+]1: N; 989

**CCc1nc2ccc(C(C)C)cc2[nH]1**

CCc1[nH]c2cc(C(C)C)ccc2[nH+]1: N; 987

**CCc1nc2ccc(C(N)=O)cc2[nH]1**

CCc1[nH]c2cc(C(N)=O)ccc2[nH+]1: N; 963
CCc1nc2ccc(C(N)=[OH+])cc2[nH]1: O; 914